Calculated bonds broken and formed (isolated molecules, 298.15 K, bond dissociation enthalpies in kJ/mol, machine-learned potential, ±2 kJ/mol):

Fc1ccc(C=CCCCl)cc1 + hydrogen bromide, Br → Fc1ccc(C=CCCBr)cc1 + hydrogen chloride, Cl: ΔH -9.1 kJ/mol
  broken: C-Cl in Fc1ccc(C=CCCCl)cc1 355.7, Br-H in hydrogen bromide, Br 364.7
  formed: C-Br in Fc1ccc(C=CCCBr)cc1 298.4, Cl-H in hydrogen chloride, Cl 431.1

N#CC=CCC#N + methane, C → acetonitrile, CC#N + C=CCC#N: ΔH 8.4 kJ/mol
  broken: C-C in N#CC=CCC#N 552.4, C-H in methane, C 438.0
  formed: C-C in acetonitrile, CC#N 511.7, C-H in C=CCC#N 470.3